Reaction enthalpies from bond strengths, calculated (gas phase, 298.15 K, bond dissociation enthalpies in kJ/mol, machine-learned potential, ±2 kJ/mol):

FC(F)N=CC=CC(F)(F)F + chlorine, ClCl → FC(F)Cl + FC(F)(F)C=CC=NCl; broken C-N in FC(F)N=CC=CC(F)(F)F 356, Cl-Cl in chlorine, ClCl 242; formed C-Cl in FC(F)Cl 361, N-Cl in FC(F)(F)C=CC=NCl 233; ΔH 598 - 594 = 4 kJ/mol